**Enthalpies of homolysis, computed (isolated molecules, 298.15 K, ±0.02 eV)**

**CSCC#CC[N+](=O)[O-]**

{"bond": "C-S", "radicals_formed": "methyl radical, [CH3] + O=[N+]([O-])CC#CC[S]", "enthalpy_of_homolysis_ev": 3.323}
{"bond": "C-S", "radicals_formed": "C[S] + [CH2]C#CC[N+](=O)[O-]", "enthalpy_of_homolysis_ev": 2.707}
{"bond": "C-C", "radicals_formed": "[CH2]SC + [C]#CC[N+](=O)[O-]", "enthalpy_of_homolysis_ev": 5.168}
{"bond": "C-C", "radicals_formed": "[C]#CCSC + [CH2][N+](=O)[O-]", "enthalpy_of_homolysis_ev": 5.273}
{"bond": "C-H", "radicals_formed": "[CH2]SCC#CC[N+](=O)[O-] + hydrogen atom, [H]", "enthalpy_of_homolysis_ev": 4.159}
{"bond": "C-H", "radicals_formed": "CS[CH]C#CC[N+](=O)[O-] + hydrogen atom, [H]", "enthalpy_of_homolysis_ev": 3.561}
{"bond": "C-H", "radicals_formed": "CSCC#C[CH][N+](=O)[O-] + hydrogen atom, [H]", "enthalpy_of_homolysis_ev": 3.749}
{"bond": "C-N", "radicals_formed": "[CH2]C#CCSC + O=[N+][O-]", "enthalpy_of_homolysis_ev": 2.006}

**ClCC#CCCc1ccccc1**

{"bond": "C-Cl", "radicals_formed": "chlorine atom, [Cl] + [CH2]C#CCCc1ccccc1", "enthalpy_of_homolysis_ev": 3.059}
{"bond": "C-C", "radicals_formed": "[CH2]Cl + [C]#CCCc1ccccc1", "enthalpy_of_homolysis_ev": 5.225}
{"bond": "C-C", "radicals_formed": "[C]#CCCl + [CH2]Cc1ccccc1", "enthalpy_of_homolysis_ev": 5.501}
{"bond": "C-C", "radicals_formed": "[CH2]C#CCCl + benzyl radical, [CH2]c1ccccc1", "enthalpy_of_homolysis_ev": 2.904}
{"bond": "C-C", "radicals_formed": "[CH2]CC#CCCl + phenyl radical, [c]1ccccc1", "enthalpy_of_homolysis_ev": 4.517}
{"bond": "C-H", "radicals_formed": "Cl[CH]C#CCCc1ccccc1 + hydrogen atom, [H]", "enthalpy_of_homolysis_ev": 3.773}
{"bond": "C-H", "radicals_formed": "ClCC#C[CH]Cc1ccccc1 + hydrogen atom, [H]", "enthalpy_of_homolysis_ev": 3.898}
{"bond": "C-H", "radicals_formed": "ClCC#CC[CH]c1ccccc1 + hydrogen atom, [H]", "enthalpy_of_homolysis_ev": 3.891}
{"bond": "C-H", "radicals_formed": "ClCC#CCCc1[c]cccc1 + hydrogen atom, [H]", "enthalpy_of_homolysis_ev": 4.869}
{"bond": "C-H", "radicals_formed": "ClCC#CCCc1c[c]ccc1 + hydrogen atom, [H]", "enthalpy_of_homolysis_ev": 4.886}
{"bond": "C-H", "radicals_formed": "ClCC#CCCc1cc[c]cc1 + hydrogen atom, [H]", "enthalpy_of_homolysis_ev": 4.891}

**ClCC#CCc1ccccc1**

{"bond": "C-Cl", "radicals_formed": "chlorine atom, [Cl] + [CH2]C#CCc1ccccc1", "enthalpy_of_homolysis_ev": 3.018}
{"bond": "C-C", "radicals_formed": "[CH2]Cl + [C]#CCc1ccccc1", "enthalpy_of_homolysis_ev": 5.197}
{"bond": "C-C", "radicals_formed": "[C]#CCCl + benzyl radical, [CH2]c1ccccc1", "enthalpy_of_homolysis_ev": 4.878}
{"bond": "C-C", "radicals_formed": "[CH2]C#CCCl + phenyl radical, [c]1ccccc1", "enthalpy_of_homolysis_ev": 3.918}
{"bond": "C-H", "radicals_formed": "Cl[CH]C#CCc1ccccc1 + hydrogen atom, [H]", "enthalpy_of_homolysis_ev": 3.766}
{"bond": "C-H", "radicals_formed": "ClCC#C[CH]c1ccccc1 + hydrogen atom, [H]", "enthalpy_of_homolysis_ev": 3.404}
{"bond": "C-H", "radicals_formed": "ClCC#CCc1[c]cccc1 + hydrogen atom, [H]", "enthalpy_of_homolysis_ev": 4.859}
{"bond": "C-H", "radicals_formed": "ClCC#CCc1c[c]ccc1 + hydrogen atom, [H]", "enthalpy_of_homolysis_ev": 4.885}
{"bond": "C-H", "radicals_formed": "ClCC#CCc1cc[c]cc1 + hydrogen atom, [H]", "enthalpy_of_homolysis_ev": 4.899}

**FC(F)(F)CC#CCBr**

{"bond": "C-F", "radicals_formed": "fluorine atom, [F] + F[C](F)CC#CCBr", "enthalpy_of_homolysis_ev": 5.534}
{"bond": "C-C", "radicals_formed": "F[C](F)F + [CH2]C#CCBr", "enthalpy_of_homolysis_ev": 3.766}
{"bond": "C-C", "radicals_formed": "[CH2]C(F)(F)F + [C]#CCBr", "enthalpy_of_homolysis_ev": 5.472}
{"bond": "C-C", "radicals_formed": "[C]#CCC(F)(F)F + [CH2]Br", "enthalpy_of_homolysis_ev": 5.316}
{"bond": "C-Br", "radicals_formed": "[CH2]C#CCC(F)(F)F + bromine atom, [Br]", "enthalpy_of_homolysis_ev": 2.465}
{"bond": "C-H", "radicals_formed": "FC(F)(F)[CH]C#CCBr + hydrogen atom, [H]", "enthalpy_of_homolysis_ev": 3.963}
{"bond": "C-H", "radicals_formed": "FC(F)(F)CC#C[CH]Br + hydrogen atom, [H]", "enthalpy_of_homolysis_ev": 3.842}

**FCC#CCBr**

{"bond": "C-F", "radicals_formed": "fluorine atom, [F] + [CH2]C#CCBr", "enthalpy_of_homolysis_ev": 4.195}
{"bond": "C-C", "radicals_formed": "[CH2]F + [C]#CCBr", "enthalpy_of_homolysis_ev": 5.358}
{"bond": "C-C", "radicals_formed": "[C]#CCF + [CH2]Br", "enthalpy_of_homolysis_ev": 5.298}
{"bond": "C-Br", "radicals_formed": "[CH2]C#CCF + bromine atom, [Br]", "enthalpy_of_homolysis_ev": 2.446}
{"bond": "C-H", "radicals_formed": "F[CH]C#CCBr + hydrogen atom, [H]", "enthalpy_of_homolysis_ev": 3.814}
{"bond": "C-H", "radicals_formed": "FCC#C[CH]Br + hydrogen atom, [H]", "enthalpy_of_homolysis_ev": 3.817}

**FCC#CCS**

{"bond": "C-F", "radicals_formed": "fluorine atom, [F] + [CH2]C#CCS", "enthalpy_of_homolysis_ev": 4.225}
{"bond": "C-C", "radicals_formed": "[CH2]F + [C]#CCS", "enthalpy_of_homolysis_ev": 5.345}
{"bond": "C-C", "radicals_formed": "[C]#CCF + [CH2]S", "enthalpy_of_homolysis_ev": 5.087}
{"bond": "C-S", "radicals_formed": "[CH2]C#CCF + sulfanyl radical, [SH]", "enthalpy_of_homolysis_ev": 2.668}
{"bond": "C-H", "radicals_formed": "F[CH]C#CCS + hydrogen atom, [H]", "enthalpy_of_homolysis_ev": 3.838}
{"bond": "C-H", "radicals_formed": "FCC#C[CH]S + hydrogen atom, [H]", "enthalpy_of_homolysis_ev": 3.605}
{"bond": "S-H", "radicals_formed": "FCC#CC[S] + hydrogen atom, [H]", "enthalpy_of_homolysis_ev": 3.801}

**N#CCC#CCC#N**

{"bond": "C-C", "radicals_formed": "[C]#N + [CH2]C#CCC#N", "enthalpy_of_homolysis_ev": 4.561}
{"bond": "C-C", "radicals_formed": "[CH2]C#N + [C]#CCC#N", "enthalpy_of_homolysis_ev": 4.971}
{"bond": "C-H", "radicals_formed": "N#C[CH]C#CCC#N + hydrogen atom, [H]", "enthalpy_of_homolysis_ev": 3.655}

**N#CCC#CCC(=O)O**

{"bond": "C-C", "radicals_formed": "[C]#N + [CH2]C#CCC(=O)O", "enthalpy_of_homolysis_ev": 4.589}
{"bond": "C-C", "radicals_formed": "[CH2]C#N + [C]#CCC(=O)O", "enthalpy_of_homolysis_ev": 4.979}
{"bond": "C-C", "radicals_formed": "[C]#CCC#N + [CH2]C(=O)O", "enthalpy_of_homolysis_ev": 5.195}
{"bond": "C-C", "radicals_formed": "[CH2]C#CCC#N + O=[C]O", "enthalpy_of_homolysis_ev": 3.448}
{"bond": "C-O", "radicals_formed": "N#CCC#CC[C]=O + hydroxyl radical, [OH]", "enthalpy_of_homolysis_ev": 4.737}
{"bond": "C-H", "radicals_formed": "N#C[CH]C#CCC(=O)O + hydrogen atom, [H]", "enthalpy_of_homolysis_ev": 3.629}
{"bond": "C-H", "radicals_formed": "N#CCC#C[CH]C(=O)O + hydrogen atom, [H]", "enthalpy_of_homolysis_ev": 3.729}
{"bond": "O-H", "radicals_formed": "N#CCC#CCC([O])=O + hydrogen atom, [H]", "enthalpy_of_homolysis_ev": 4.777}